Computed conformers (gas phase, atoms numbered as in the SMILES, hydrogens last, machine-learned potential, ±0.004 eV)

CN(C)/C=C\C(C)(C)C:

{"conformer": "1", "shape": "C1-N2-C4-C5 83°; C4-C5-C6-C7 138°", "delta_e_ev": 0.000}
{"conformer": "2", "shape": "C1-N2-C4-C5 -133°; C4-C5-C6-C7 -12°", "delta_e_ev": 0.014}

CN(C)/C=C/C(F)F:

{"conformer": "1", "shape": "C1-N2-C4-C5 -152°; C4-C5-C6-F7 118°", "delta_e_ev": 0.000}
{"conformer": "2", "shape": "C1-N2-C4-C5 -151°; C4-C5-C6-F7 -4°", "delta_e_ev": 0.044}

17
CN(C)/C=C/C(F)F conformer 1, 0.000 eV
C 1.5082 1.7056 0.0323
N 0.2137 1.0560 0.0757
C -0.7059 1.4501 -0.9665
C 0.1940 -0.2563 0.4694
C -0.6961 -1.1984 0.1142
C -0.6221 -2.5388 0.7213
F -1.7589 -2.8332 1.4242
F -0.5308 -3.5095 -0.2372
H 1.3750 2.7848 0.0749
H 2.0665 1.4587 -0.8777
H 2.0967 1.3975 0.8935
H -1.7229 1.1917 -0.6791
H -0.4785 0.9629 -1.9223
H -0.6484 2.5278 -1.0989
H 0.9818 -0.5141 1.1687
H -1.4959 -1.0263 -0.5906
H 0.2238 -2.6585 1.3980

17
CN(C)/C=C/C(F)F conformer 2, 0.044 eV
C -0.6179 -0.3292 -2.1622
N -0.5324 0.3209 -0.8704
C -1.7947 0.5256 -0.2014
C 0.5549 0.0132 -0.0942
C 0.6127 0.0281 1.2480
C 1.8803 -0.2172 1.9762
F 2.8988 -0.5236 1.1264
F 2.2709 0.9038 2.6617
H -1.0106 -1.3498 -2.0893
H -1.2702 0.2464 -2.8160
H 0.3714 -0.3712 -2.6119
H -2.1509 -0.3860 0.2946
H -2.5361 0.8389 -0.9322
H -1.6949 1.3095 0.5472
H 1.4448 -0.2372 -0.6562
H -0.2442 0.2466 1.8677
H 1.8181 -1.0187 2.7119

CN(C)/C=C/[C@@H]1CO1:

{"conformer": "1", "shape": "C1-N2-C4-C5 -8°; C4-C5-C6-C7 -159°", "delta_e_ev": 0.000}
{"conformer": "2", "shape": "C1-N2-C4-C5 -8°; C4-C5-C6-C7 66°", "delta_e_ev": 0.029}

19
CN(C)/C=C/[C@@H]1CO1 conformer 1, 0.000 eV
C -2.1524 0.2939 -0.2718
N -1.0652 0.0425 -1.1884
C -1.3388 -0.9895 -2.1688
C 0.2065 0.0337 -0.6518
C 0.5668 0.3766 0.5965
C 1.9813 0.3974 0.9903
C 2.4005 0.3241 2.3897
O 2.4495 1.5684 1.6908
H -2.0102 1.2563 0.2161
H -2.2283 -0.4809 0.5026
H -3.0852 0.3236 -0.8299
H -0.4923 -1.0793 -2.8459
H -1.5179 -1.9675 -1.7054
H -2.2172 -0.7154 -2.7500
H 0.9739 -0.2611 -1.3593
H -0.1576 0.6742 1.3424
H 2.6813 0.0402 0.2415
H 1.6406 0.2633 3.1595
H 3.3645 -0.1004 2.6422

19
CN(C)/C=C/[C@@H]1CO1 conformer 2, 0.029 eV
C -1.6800 1.4059 0.5594
N -1.3763 0.0024 0.4172
C -1.9739 -0.8381 1.4361
C -0.0761 -0.3211 0.0760
C 0.8980 0.5262 -0.2915
C 2.2208 0.0361 -0.7364
C 2.4057 -0.7321 -1.9742
O 2.4364 -1.3753 -0.6967
H -1.4388 1.9311 -0.3629
H -1.1195 1.8722 1.3809
H -2.7442 1.5204 0.7531
H -1.7547 -1.8812 1.2190
H -1.5985 -0.6066 2.4405
H -3.0540 -0.7031 1.4308
H 0.1389 -1.3825 0.0902
H 0.7573 1.5983 -0.2874
H 3.0740 0.6104 -0.3900
H 1.5294 -0.9545 -2.5702
H 3.3554 -0.7086 -2.4939

CN(C)/C=C/C=O:

{"conformer": "1", "shape": "C1-N2-C4-C5 -7°; C4-C5-C6-O7 -179°", "delta_e_ev": 0.000}
{"conformer": "2", "shape": "C1-N2-C4-C5 163°; C4-C5-C6-O7 -3°", "delta_e_ev": 0.046}

16
CN(C)/C=C/C=O conformer 1, 0.000 eV
C 0.4840 -1.6026 -0.5221
N 0.6250 -0.1645 -0.5480
C 1.9666 0.3542 -0.7081
C -0.3053 0.5941 0.0778
C -1.4628 0.1756 0.6461
C -2.3518 1.1647 1.2139
O -3.4084 0.9237 1.7668
H 1.2150 -2.0420 -1.1958
H -0.5119 -1.8815 -0.8596
H 0.6373 -2.0087 0.4828
H 1.9256 1.4357 -0.8102
H 2.4166 -0.0619 -1.6074
H 2.6042 0.1083 0.1465
H -0.0802 1.6554 0.0878
H -1.7539 -0.8623 0.7085
H -2.0000 2.2119 1.1212

16
CN(C)/C=C/C=O conformer 2, 0.046 eV
C 1.3896 -1.5994 -0.1970
N 0.4626 -0.6181 0.3245
C -0.5053 -1.0765 1.2931
C 0.2169 0.5071 -0.3765
C -0.8284 1.3609 -0.2245
C -0.8841 2.5554 -1.0489
O -0.0383 2.8983 -1.8584
H 2.1087 -1.1042 -0.8436
H 1.9258 -2.0762 0.6219
H 0.8759 -2.3731 -0.7744
H -0.0675 -1.8803 1.8794
H -0.7713 -0.2608 1.9626
H -1.4172 -1.4442 0.8125
H 0.9552 0.7540 -1.1306
H -1.6364 1.1809 0.4685
H -1.7861 3.1763 -0.9088